Conformers of COC(=O)[C@](C)(/C=N/[C@@]1(C=O)C[C@H](F)CO1)c1conn1 (computed, isolated molecules, atoms numbered as in the SMILES, hydrogens last, machine-learned potential, ±0.4 kJ/mol)

conformer	shape	energy above the lowest (kJ/mol)
1	C1-O2-C3-O4 -4°; O2-C3-C5-C6 -171°; C3-C5-C7-N8 -109°; C7-N8-C9-C10 117°; N8-C9-C10-O11 6°	0.00
2	C1-O2-C3-O4 2°; O2-C3-C5-C6 -69°; C3-C5-C7-N8 -136°; C7-N8-C9-C10 111°; N8-C9-C10-O11 -9°	1.38
3	C1-O2-C3-O4 -3°; O2-C3-C5-C6 -173°; C3-C5-C7-N8 121°; C7-N8-C9-C10 -66°; N8-C9-C10-O11 27°	2.15
4	C1-O2-C3-O4 0°; O2-C3-C5-C6 65°; C3-C5-C7-N8 -105°; C7-N8-C9-C10 -37°; N8-C9-C10-O11 85°	4.41
5	C1-O2-C3-O4 1°; O2-C3-C5-C6 -76°; C3-C5-C7-N8 -141°; C7-N8-C9-C10 125°; N8-C9-C10-O11 -125°	6.52